# Geometry, computed (isolated molecules, Å, at the energy minimum)

28
C12H10N6
H -3.6082 -1.8496 4.3936
N -3.1530 0.2454 0.7660
H 5.0119 -0.2775 -1.3481
H 0.3933 2.9810 -3.0761
C -3.3466 -1.2912 2.3633
H -0.2547 1.3958 -1.3038
C -2.0119 -0.3725 1.0260
C 3.0461 0.6106 -1.5933
H 0.2366 -1.4584 1.3272
H 2.7227 3.0658 -3.9075
H -4.9598 -0.0953 1.6653
H 4.4299 1.5436 -2.9597
H -3.7702 -3.1699 3.2406
N 2.4273 -1.2042 0.3967
C 2.4577 2.3625 -3.1309
C 3.4074 1.5210 -2.6078
C 1.4869 -0.4107 -0.0837
C 0.1988 -0.6663 0.5808
N -0.8713 -0.0192 0.3132
C 1.7235 0.5584 -1.1145
N -2.0816 -1.3258 2.0014
C 0.7589 1.4328 -1.6669
C 3.9815 -0.2820 -1.0124
H -5.0720 -1.9827 3.4100
C -3.9928 -2.1200 3.4125
N -3.9924 -0.3609 1.6338
N 3.7001 -1.1437 -0.0700
C 1.1320 2.3131 -2.6557
SMILES: Cc1nc(/N=C/c2nncc3ccccc23)n[nH]1

28
C12H10N6
C 0.2481 -1.6046 0.4609
H -0.8232 1.4868 -2.6348
H -2.5953 -2.9296 -0.8336
N 2.7203 0.4503 1.1148
H -0.1374 -3.2238 -0.8643
N -0.1411 1.2051 2.8700
H 0.4701 1.8670 -3.7796
H -3.6171 -1.1600 0.5599
H -3.2995 0.7331 2.2134
C -2.2296 0.5733 2.1457
C 0.1570 1.9486 -2.7409
C -1.7182 -0.4350 1.2873
C 1.1337 1.2946 -1.8335
C -0.3231 -0.5773 1.2435
H 2.3363 0.1687 -3.1742
C -1.9723 -2.2684 -0.2484
H 0.0655 2.9994 -2.4800
N 2.0996 0.4523 -2.2413
C 2.2406 0.6172 -0.1820
N 1.1917 1.4210 -0.5222
C -2.5433 -1.2860 0.5224
N 2.8422 0.0177 -1.1956
H 2.3296 0.3629 3.0883
C -0.5709 -2.4328 -0.2690
C 0.4126 0.3445 2.0498
H 1.3197 -1.7403 0.4383
N -1.4978 1.3359 2.9144
C 1.9018 0.3795 2.0907
SMILES: Cc1nc(/N=C\c2nncc3ccccc23)n[nH]1

21
C6H5F2N7S
N -2.3148 1.2093 -0.7266
N 3.1021 1.1114 -0.1349
H -2.5039 -3.2149 -0.1112
N -0.7497 0.9476 -2.4614
F 1.6507 -0.6103 2.4518
N 2.6178 1.2719 -1.3289
C -2.1339 -1.1289 -0.0419
C 2.0421 0.8364 0.6642
S -2.9973 0.2672 0.4391
N -1.3447 -0.8793 -1.0568
N 0.8954 0.8141 0.0142
F 1.5116 1.5326 2.8273
C -2.2477 -2.4554 0.6241
C 2.1840 0.5906 2.1293
C -1.4784 0.4394 -1.3730
C 0.4774 1.1965 -2.3744
N 1.2989 1.0856 -1.2191
H 3.2302 0.6071 2.4260
H -1.2904 -2.7202 1.0695
H 1.0566 1.5419 -3.2201
H -3.0061 -2.4425 1.4028
SMILES: Cc1nc(/N=C\n2nnc(C(F)F)n2)ns1

31
C11H13N7
N -0.9499 0.0614 0.1520
N -0.7853 -0.6596 -0.8599
C -0.6876 1.4023 -0.0926
H 2.1875 -3.7057 2.2240
N -0.8064 2.3457 0.8124
H 3.1318 -3.6419 -1.7761
C 0.6312 -2.9605 0.9172
N -0.2587 1.8935 -1.2903
C -0.4403 4.8199 0.8886
H -0.3683 -1.6631 2.2974
H -0.1427 1.3456 -2.1253
H 0.1694 5.5557 0.3638
H 1.1860 3.8033 -2.5811
H -0.7719 -3.3668 2.5191
C -1.6823 -2.4420 0.7408
H -1.5122 -2.4898 -1.4658
N 1.2343 -2.9312 -1.4082
C -0.0876 3.2374 -1.1224
H -0.0406 4.7057 1.8939
H -1.4506 5.2198 0.9751
C -0.5486 -2.6034 1.7755
C 2.4048 -3.4368 -1.0021
C 0.3718 -2.7066 -0.4254
H 0.3049 5.0253 -1.9205
N 2.7774 -3.7174 0.2457
C -1.0018 -2.0945 -0.5898
H -2.4083 -1.6885 1.0325
C -0.4308 3.5074 0.1863
C 1.8815 -3.4743 1.2110
N 0.2896 4.0540 -2.1889
H -2.1966 -3.3946 0.6129
SMILES: Cc1nc(/N=N/[C@@H]2CCc3cncnc32)[nH]c1N

35
C13H15N7
H 1.2166 -1.2180 3.0545
C 1.0872 0.1113 0.6212
N -5.6801 1.6413 0.1753
C -3.7166 0.3036 1.6698
H 3.6180 -0.3821 1.5227
C 1.1837 -0.7021 -3.5778
C 2.3456 -0.4271 -1.3569
H 0.0137 0.5346 2.2337
C -4.9806 0.5245 2.1887
N 1.7481 -0.3828 2.8279
N -2.2175 0.6249 -0.3033
H 1.9171 0.1249 3.6846
H -4.2598 1.7636 -1.3254
C 1.1710 -0.4217 -2.1055
H -2.9534 -0.2231 2.2231
C -3.4495 0.7711 0.3849
C 3.7862 -0.6173 -1.7567
N 3.5809 -0.1206 0.5492
H 0.1630 -0.7737 -3.9412
H 4.5158 -1.8885 -0.1543
H -6.9150 1.3821 1.7963
C -5.9206 1.1982 1.4109
H 3.9482 -1.4576 -2.4290
H 1.6940 0.0965 -4.1185
H -5.2462 0.1794 3.1773
H 1.7098 -1.6319 -3.7965
C 2.3130 -0.1472 0.0010
H 5.4737 -0.4092 -0.3538
C -4.4625 1.4164 -0.3205
H 4.1629 0.2830 -2.2482
N -0.0069 -0.1725 -1.5332
C -0.0314 0.0755 -0.2213
N -1.2672 0.2918 0.4407
N 0.9903 0.4737 1.9716
C 4.4686 -0.8208 -0.3913
SMILES: Cc1nc(/N=N/c2cccnc2)c(NN)c2c1CCN2

19
C7H6N4O2
O 2.7848 -1.4610 3.3199
N 1.3011 -1.0577 1.6706
H -2.9858 -0.6759 -1.5348
H -1.7696 -1.0632 -2.7354
C -0.7553 1.0015 -1.1005
C 2.3086 -0.6566 2.5715
H 1.0554 -2.0317 1.7376
H 2.1344 1.0756 1.8288
C 0.6170 -0.3362 0.7371
H -2.0198 -2.1595 -1.3565
C 0.2076 1.6227 -0.3226
N 0.9008 0.9628 0.6006
N -2.1015 2.2914 -2.8915
O 2.6620 0.6168 2.5204
N -0.2927 -1.0319 0.0374
C -1.4920 1.7235 -2.0865
C -0.9823 -0.3730 -0.8812
C -2.0010 -1.1221 -1.6722
H 0.4284 2.6744 -0.4426
SMILES: Cc1nc(NC(=O)O)ncc1C#N